Relaxed molecules, computed positions (Å). Atoms in no particular order

C1: at (-0.169, 1.586, 0.662)
C2: at (-1.171, -1.328, -1.735)
O3: at (1.410, -1.192, 0.906)
H4: at (-1.907, -0.603, -1.406)
O5: at (1.711, 1.287, 2.206)
C6: at (-1.403, -1.989, -2.878)
C7: at (-0.619, 0.138, 0.897)
H8: at (1.541, 2.885, 0.890)
H9: at (-0.363, 1.868, -0.375)
C10: at (0.260, -0.885, 0.242)
H11: at (1.548, -0.553, 1.618)
H12: at (-0.775, 2.247, 1.290)
H13: at (1.917, 1.302, 0.209)
H14: at (-0.700, -2.719, -3.254)
C15: at (0.008, -1.519, -0.917)
C16: at (1.304, 1.821, 0.943)
H17: at (-2.299, -1.813, -3.455)
H18: at (1.235, 1.745, 2.901)
H19: at (-0.630, -0.070, 1.969)
H20: at (0.746, -2.233, -1.262)
H21: at (-1.643, 0.026, 0.550)

Bonds of each atom but hydrogen, with their lengths:
C1: C7 1.534, H9 1.092, H12 1.095, C16 1.518
C2: H4 1.084, C6 1.341, C15 1.448
O3: C10 1.363, H11 0.967
O5: C16 1.430, H18 0.959
C6: C2 1.341, H14 1.081, H17 1.080
C7: C1 1.534, C10 1.499, H19 1.092, H21 1.087
C10: O3 1.363, C7 1.499, C15 1.345
C15: C2 1.448, C10 1.345, H20 1.083
C16: C1 1.518, O5 1.430, H8 1.091, H13 1.088

Double bonds: C2=C6, C10=C15

SMILES: C=C/C=C(/O)CCCO

Atoms in the order of the SMILES: C6, C2, C15, C10, O3, C7, C1, C16, O5


C1: at (-0.375, -0.104, -1.716)
H2: at (-1.016, 1.810, 0.903)
C3: at (0.937, 0.187, 3.295)
H4: at (1.353, -0.013, 0.103)
C5: at (0.959, 0.459, 2.122)
N6: at (-1.043, 0.730, -0.799)
H7: at (1.570, 1.672, 0.526)
C8: at (0.938, 0.797, 0.701)
H9: at (-2.011, -1.404, -2.112)
H10: at (0.931, -0.056, 4.328)
H11: at (-0.411, -2.064, -2.543)
C12: at (-0.966, -1.480, -1.817)
C13: at (-0.463, 1.139, 0.251)
H14: at (-0.940, -1.966, -0.841)
O15: at (0.536, 0.297, -2.402)

Bonds of each atom but hydrogen, with their lengths:
C1: N6 1.408, C12 1.501, O15 1.209
C3: C5 1.204, H10 1.061
C5: C3 1.204, C8 1.461
N6: C1 1.408, C13 1.267
C8: H4 1.089, C5 1.461, H7 1.093, C13 1.511
C12: C1 1.501, H9 1.088, H11 1.085, H14 1.091
C13: H2 1.087, N6 1.267, C8 1.511
O15: C1 1.209

Double bonds: C1=O15, N6=C13
Triple bond: C3#C5

SMILES: C#CC/C=N\C(C)=O

Atoms in the order of the SMILES: C3, C5, C8, C13, N6, C1, C12, O15


H1: at (-0.681, -1.292, 1.245)
H2: at (1.475, -0.939, -0.884)
H3: at (-0.004, 1.583, -0.968)
N4: at (-0.983, 1.411, -0.772)
O5: at (1.743, 0.403, 1.982)
C6: at (-1.186, 0.026, -0.373)
H7: at (-2.255, -0.123, -0.224)
C8: at (-0.758, -0.940, -1.414)
N9: at (-0.332, -1.661, -2.214)
H10: at (-0.840, 0.395, 1.696)
H11: at (2.698, 0.408, 1.889)
H12: at (-1.498, 1.624, -1.615)
O13: at (1.926, -0.496, -0.162)
B14: at (1.136, -0.126, 0.886)
C15: at (-0.443, -0.271, 0.931)

Bonds of each atom but hydrogen, with their lengths:
N4: H3 1.013, C6 1.456, H12 1.011
O5: H11 0.960, B14 1.360
C6: N4 1.456, H7 1.090, C8 1.483, C15 1.530
C8: C6 1.483, N9 1.158
N9: C8 1.158
O13: H2 0.960, B14 1.364
B14: O5 1.360, O13 1.364, C15 1.586
C15: H1 1.094, C6 1.530, H10 1.089, B14 1.586

Triple bond: C8#N9

SMILES: N#C[C@H](N)CB(O)O

Atoms in the order of the SMILES: N9, C8, C6, N4, C15, B14, O5, O13